**Computed bonds broken and formed (gas phase, 298.15 K, bond dissociation enthalpies in kJ/mol, ±2 kJ/mol)**

CSc1ncco1 + hydrogen peroxide (OO) → water (O) + CSc1nc(O)co1
Broken: H-C in CSc1ncco1 497.8, O-O in hydrogen peroxide (OO) 209.5
Formed: H-O in water (O) 496.4, C-O in CSc1nc(O)co1 491.7
ΔH = 707.3 - 988.1 = -280.8 kJ/mol

CN(C)c1ncc[nH]1 + chloromethane (CCl) → Cc1cnc(N(C)C)[nH]1 + hydrogen chloride (Cl)
Broken: C-H in CN(C)c1ncc[nH]1 501.6, C-Cl in chloromethane (CCl) 349.7
Formed: C-C in Cc1cnc(N(C)C)[nH]1 465.4, H-Cl in hydrogen chloride (Cl) 431.1
ΔH = 851.3 - 896.5 = -45.2 kJ/mol

CSCCCCOO + bromine (BrBr) → CSCC(Br)CCOO + hydrogen bromide (Br)
Broken: C-H in CSCCCCOO 403.1, Br-Br in bromine (BrBr) 192.5
Formed: C-Br in CSCC(Br)CCOO 296.9, H-Br in hydrogen bromide (Br) 364.7
ΔH = 595.6 - 661.6 = -66.0 kJ/mol